## Computed enthalpies of isomers (gas phase, 298.15 K)

### C5H10N2O3 (±0.8 kJ/mol)

isomer,enthalpy above the lowest of these (kJ/mol)
O/N=C/[C@H]1CCC(O)(O)N1,0
O/N=C\[C@H]1CCC(O)(O)N1,8

### C17H30N4O2 (±1.4 kJ/mol)

isomer,enthalpy above the lowest of these (kJ/mol)
COc1cncc(CN[C@H]2CCC[C@H](C(C)(C)CN(C)C)O2)n1,0
COc1cncc(CN[C@H]2CCC[C@@H](C(C)(C)CN(C)C)O2)n1,3

### C5H8BNO3 (±0.8 kJ/mol)

isomer,enthalpy above the lowest of these (kJ/mol)
CC(=O)/C=C/C=N/B(O)O,0
CC(=O)/C=C/C=N\B(O)O,4
CC(=O)/C=C\C=N\B(O)O,12
CC(=O)/C=C\C=N/B(O)O,17

### C13H20N6O2 (±4 kJ/mol)

isomer,enthalpy above the lowest of these (kJ/mol)
O=C[C@]1(CC[C@H]2CNCc3nncnc32)CCN[C@@H](O)N1,0
CN([C@H]1CC[C@H]1NC(=O)c1nnno1)[C@@H]1C[C@H]2CCN[C@H]21,214

### C6H6O5 (±0.9 kJ/mol)

isomer,enthalpy above the lowest of these (kJ/mol)
O=C/C=C/C(=O)OCC(=O)O,0
O=C/C=C\C(=O)OCC(=O)O,10

### C6H9F3O5 (±3 kJ/mol)

isomer,enthalpy above the lowest of these (kJ/mol)
O=C(O)CC[C@H](O)[C@H](O)OC(F)(F)F,0
CO[C@](O)(COC(F)(F)F)OC(C)=O,52
CC(=O)OCOCOCOC(F)(F)F,106